# Calculated reaction enthalpies from bond strengths (gas phase, 298.15 K, bond dissociation enthalpies in kcal/mol, ±0.5 kcal/mol)

COC(=O)COC=CN(C)C + F → CN(C)C=CF + COC(=O)CO
Broken: C-O in COC(=O)COC=CN(C)C 97.3, F-H in F 136.3
Formed: C-F in CN(C)C=CF 120.9, O-H in COC(=O)CO 109.8
ΔH = 233.6 - 230.7 = 2.9 kcal/mol

CCc1ccnc(CN)n1 + N → NN + CCc1ccnc(C)n1
Broken: N-C in CCc1ccnc(CN)n1 76.4, N-H in N 107.2
Formed: N-N in NN 65.4, C-H in CCc1ccnc(C)n1 92.6
ΔH = 183.6 - 158.0 = 25.6 kcal/mol